Conformers, computed (isolated molecules, atoms numbered as in the SMILES, hydrogens last, ±0.4 kJ/mol):

CC(C)(CC#C[C@@H]1CO[C@@H]2CCCC[C@H]12)Nc1nnns1

conformer: shape, relative energy (kJ/mol)
- 1: C1-C2-C4-C5 -167°; C1-C2-N16-C17 75°; C2-N16-C17-N18 158°; O9 on C10 axial; C7 on C15 equatorial, 0.00
- 2: C1-C2-C4-C5 -68°; C1-C2-N16-C17 47°; C2-N16-C17-N18 146°; O9 on C10 axial; C7 on C15 equatorial, 9.62
- 3: C1-C2-C4-C5 63°; C1-C2-N16-C17 178°; C2-N16-C17-N18 -164°; O9 on C10 axial; C7 on C15 equatorial, 10.92
- 4: C1-C2-C4-C5 59°; C1-C2-N16-C17 64°; C2-N16-C17-N18 166°; O9 on C10 axial; C7 on C15 equatorial, 11.00
- 5: C1-C2-C4-C5 66°; C1-C2-N16-C17 58°; C2-N16-C17-N18 14°, 12.44

Nc1nc(=O)[nH]cc1C1CCC1

- 1: H13-N1-C2-N3 -162°; C7-C8-C9-C10 10°, 0.00
- 2: H13-N1-C2-N3 -10°; C7-C8-C9-C10 6°, 5.02
- 3: H13-N1-C2-N3 -163°; C7-C8-C9-C10 124°, 9.49

OCC[C@@H]1CSC[C@@H]2CCC[C@@H]12

- 1: H13-O1-C2-C3 -178°; O1-C2-C3-C4 -56°; C2-C3-C4-C5 -57°; C3 on C4 equatorial; C9 on C8 equatorial; C11 on C12 equatorial, 0.00
- 2: H13-O1-C2-C3 -61°; O1-C2-C3-C4 -54°; C2-C3-C4-C5 -57°; C3 on C4 equatorial; C9 on C8 equatorial; C11 on C12 equatorial, 1.32
- 3: H13-O1-C2-C3 -178°; O1-C2-C3-C4 -174°; C2-C3-C4-C5 -64°; C3 on C4 equatorial; C9 on C8 equatorial; C11 on C12 equatorial, 1.92
- 4: H13-O1-C2-C3 -62°; O1-C2-C3-C4 -172°; C2-C3-C4-C5 -62°; C3 on C4 equatorial; C9 on C8 equatorial; C11 on C12 equatorial, 2.92
- 5: H13-O1-C2-C3 179°; O1-C2-C3-C4 179°; C2-C3-C4-C5 66°; C3 on C4 equatorial; C9 on C8 equatorial; C11 on C12 equatorial, 4.21